Calculated tautomers (gas phase, 298.15 K, ±2 kJ/mol)

| tautomer A | tautomer B | ΔH (A to B) (kJ/mol) | ΔG (A to B) (kJ/mol) | B at equilibrium (%) |
| --- | --- | --- | --- | --- |
| CCCC(C(=O)O)c1ccc(C#N)cc1 | CCCC(=C(O)O)c1ccc(C#N)cc1 | 89.6 | 90.3 | <1 |
| NC(=O)C1COC(C=O)C1 | N=C(O)C1COC(=CO)C1 | 68.4 | 69.6 | <1 |
| NC(=O)C1COC(C=O)C1 | N=C(O)C1COC(C=O)C1 | 52.0 | 52.7 | <1 |
| NC(=O)C1COC(C=O)C1 | NC(O)=C1COC(C=O)C1 | 98.2 | 95.9 | <1 |
| NC(=O)C1COC(C=O)C1 | NC(=O)C1COC(=CO)C1 | 16.2 | 17.8 | <1 |
| C[Si](C)(C)COC(=O)CC(F)(F)F | C[Si](C)(C)COC(O)=CC(F)(F)F | 99.1 | 96.7 | <1 |
| O=C(CC(F)(F)F)OCCO | OCCOC(O)=CC(F)(F)F | 95.9 | 95.0 | <1 |
| CNC(=O)CC=[N+]=[N-] | CNC(O)=CC=[N+]=[N-] | 76.0 | 81.2 | <1 |
| CNC(=O)CC=[N+]=[N-] | CN=C(O)CC=[N+]=[N-] | 56.0 | 58.7 | <1 |
| CC(=O)OC1CC(=O)N(OC(C)=O)C1 | C=C(O)OC1C=C(O)N(OC(C)=O)C1 | 189.3 | 194.4 | <1 |
| CC(=O)OC1CC(=O)N(OC(C)=O)C1 | C=C(O)OC1CC(=O)N(OC(C)=O)C1 | 118.1 | 118.4 | <1 |
| CC(=O)OC1CC(=O)N(OC(C)=O)C1 | C=C(O)OC1CC(=O)N(OC(=C)O)C1 | 214.8 | 221.2 | <1 |
| CC(=O)OC1CC(=O)N(OC(C)=O)C1 | C=C(O)ON1CC(OC(C)=O)CC1=O | 96.7 | 101.0 | <1 |